Computed electron affinities of radicals (isolated molecules, 298.15 K, from a machine-learned potential, ±2 kJ/mol)

radical                   anion                      electron affinity (kJ/mol)
CC(C)COC(=O)[CH]C(C)(C)C  CC(C)COC(=O)[CH-]C(C)(C)C  170.6
CC(C)(C)[C]1COC1=O        CC(C)(C)[C-]1COC1=O        173.8